## Conformers of C=CCc1ccc(B(O)O)cc1, computed (gas phase, atoms numbered as in the SMILES, hydrogens last, from a machine-learned potential, ±0.1 kcal/mol)

| conformer | shape | energy above the lowest (kcal/mol) |
| --- | --- | --- |
| 1 | C1-C2-C3-C4 119°; C2-C3-C4-C5 121°; C6-C7-B8-O9 -177°; C7-B8-O9-H20 1°; C7-B8-O10-H21 -179° | 0.00 |
| 2 | C1-C2-C3-C4 120°; C2-C3-C4-C5 113°; C6-C7-B8-O9 174°; C7-B8-O9-H20 179°; C7-B8-O10-H21 -2° | 0.08 |
| 3 | C1-C2-C3-C4 -120°; C2-C3-C4-C5 83°; C6-C7-B8-O9 1°; C7-B8-O9-H20 -180°; C7-B8-O10-H21 -180° | 2.25 |
| 4 | C1-C2-C3-C4 119°; C2-C3-C4-C5 -55°; C6-C7-B8-O9 26°; C7-B8-O9-H20 5°; C7-B8-O10-H21 5° | 2.52 |